## Vibrations, calculated (isolated molecules, harmonic)

### CO[C@H]1CC[C@@H](F)[C@@H](NS(=O)(=O)c2ccccc2)C1, C13H18FNO3S

Harmonic vibrations (cm^-1): 13, 23, 32, 75, 87, 116, 141, 159, 172, 193, 217, 233, 277, 311, 320, 353, 357, 384, 399, 405, 436, 469, 480, 490, 537, 563, 580, 621, 634, 660, 699, 719, 730, 767, 827, 838, 859, 878, 928, 941, 948, 978, 990, 995, 1013, 1016, 1028, 1046, 1055, 1092, 1099, 1108, 1115, 1122, 1132, 1154, 1176, 1190, 1191, 1198, 1201, 1229, 1246, 1275, 1283, 1328, 1340, 1345, 1350, 1365, 1377, 1384, 1388, 1391, 1408, 1416, 1474, 1478, 1481, 1484, 1493, 1511, 1514, 1518, 1523, 1633, 1638, 2998, 3011, 3034, 3040, 3047, 3064, 3074, 3078, 3104, 3114, 3116, 3148, 3186, 3198, 3205, 3214, 3217, 3494
Zero-point energy: 8.306 eV
Entropy at 298.15 K (vibrations below 60 cm^-1 counted as 60): 559.0 J/(mol K)
Rotational constants (GHz): 0.632, 0.250, 0.208

### CO[C@H]1CC[C@H](N(C)C)[C@H](NO)[C@@H](/C=N/[C@H]2CCO[C@H]2OC)C1, C16H31N3O4

Harmonic vibrations (cm^-1): 23, 31, 52, 59, 68, 79, 90, 99, 114, 121, 134, 140, 144, 158, 177, 200, 201, 213, 225, 253, 263, 268, 284, 314, 323, 334, 343, 354, 375, 391, 407, 426, 443, 480, 484, 507, 540, 560, 607, 643, 666, 710, 730, 759, 793, 824, 836, 865, 893, 905, 927, 929, 941, 961, 964, 972, 985, 1008, 1021, 1026, 1054, 1069, 1072, 1080, 1097, 1100, 1104, 1122, 1136, 1137, 1145, 1159, 1161, 1172, 1184, 1186, 1192, 1201, 1219, 1219, 1221, 1237, 1251, 1252, 1258, 1267, 1280, 1300, 1301, 1306, 1330, 1333, 1342, 1357, 1364, 1367, 1381, 1386, 1393, 1394, 1396, 1404, 1414, 1420, 1430, 1434, 1444, 1473, 1476, 1477, 1479, 1489, 1492, 1496, 1501, 1501, 1503, 1504, 1514, 1518, 1522, 1527, 1537, 1539, 1722, 2924, 2935, 2937, 2964, 2966, 2984, 2992, 3005, 3012, 3027, 3035, 3040, 3047, 3053, 3058, 3059, 3080, 3082, 3082, 3085, 3087, 3099, 3104, 3106, 3136, 3139, 3140, 3151, 3174, 3482, 3837
Zero-point energy: 13.069 eV
Entropy at 298.15 K (vibrations below 60 cm^-1 counted as 60): 692.3 J/(mol K)
Rotational constants (GHz): 0.461, 0.156, 0.136

### CO[C@H]1CC[C@H](N(C)C)[C@@H](NO)[C@@H](/C=N/[C@H]2CCO[C@H]2OC)C1, C16H31N3O4

Harmonic vibrations (cm^-1): 11, 29, 35, 48, 57, 74, 79, 92, 101, 113, 124, 128, 153, 177, 180, 197, 199, 217, 234, 239, 251, 254, 263, 269, 309, 321, 336, 340, 368, 380, 411, 419, 429, 453, 486, 496, 530, 552, 567, 583, 631, 683, 699, 762, 811, 835, 861, 891, 900, 909, 931, 934, 940, 966, 986, 997, 1009, 1012, 1040, 1056, 1058, 1069, 1074, 1089, 1100, 1112, 1118, 1122, 1135, 1139, 1142, 1168, 1171, 1173, 1182, 1185, 1186, 1193, 1205, 1218, 1224, 1232, 1242, 1249, 1250, 1277, 1289, 1297, 1301, 1309, 1326, 1336, 1344, 1346, 1350, 1361, 1366, 1378, 1391, 1395, 1398, 1401, 1407, 1416, 1425, 1431, 1447, 1474, 1478, 1479, 1487, 1492, 1496, 1498, 1500, 1503, 1506, 1509, 1514, 1521, 1522, 1524, 1527, 1537, 1720, 2949, 2953, 2965, 2970, 2995, 2997, 3011, 3011, 3022, 3028, 3035, 3043, 3044, 3056, 3056, 3059, 3071, 3077, 3079, 3082, 3083, 3085, 3089, 3099, 3119, 3133, 3133, 3139, 3147, 3452, 3830
Zero-point energy: 13.048 eV
Entropy at 298.15 K (vibrations below 60 cm^-1 counted as 60): 705.2 J/(mol K)
Rotational constants (GHz): 0.340, 0.134, 0.107

### CO[C@H]1CC[C@H](N(C)C)[C@@H](NO)[C@@H](/C=N/[C@@H]2CCO[C@H]2OC)C1, C16H31N3O4

Harmonic vibrations (cm^-1): 12, 21, 39, 52, 72, 76, 86, 95, 106, 110, 125, 144, 167, 181, 195, 205, 233, 238, 245, 246, 260, 294, 312, 316, 324, 344, 358, 383, 390, 392, 435, 439, 485, 498, 521, 548, 557, 597, 603, 655, 672, 681, 694, 748, 786, 840, 850, 884, 889, 914, 922, 945, 960, 962, 972, 976, 989, 1001, 1013, 1042, 1053, 1062, 1070, 1082, 1085, 1104, 1113, 1120, 1140, 1144, 1145, 1150, 1156, 1162, 1179, 1185, 1186, 1193, 1209, 1217, 1227, 1235, 1236, 1252, 1260, 1274, 1293, 1305, 1315, 1317, 1325, 1334, 1344, 1360, 1367, 1370, 1377, 1381, 1390, 1394, 1403, 1405, 1409, 1417, 1434, 1442, 1474, 1476, 1478, 1488, 1492, 1493, 1494, 1497, 1498, 1502, 1506, 1513, 1520, 1522, 1522, 1528, 1532, 1549, 1718, 2939, 2943, 2950, 2976, 3000, 3009, 3015, 3017, 3024, 3033, 3038, 3042, 3042, 3063, 3066, 3068, 3079, 3080, 3082, 3088, 3091, 3095, 3105, 3125, 3126, 3133, 3134, 3140, 3151, 3478, 3523
Zero-point energy: 13.092 eV
Entropy at 298.15 K (vibrations below 60 cm^-1 counted as 60): 685.6 J/(mol K)
Rotational constants (GHz): 0.413, 0.141, 0.118

### CO[C@H]1CC[C@H](N(C)C)[C@@H]1/C=N/c1nncnc1[Si](C)(C)C, C15H27N5OSi

Harmonic vibrations (cm^-1): 14, 23, 26, 37, 58, 76, 81, 93, 110, 124, 140, 144, 156, 159, 161, 178, 185, 194, 205, 213, 224, 254, 263, 273, 278, 293, 311, 326, 364, 382, 395, 448, 454, 465, 487, 518, 553, 570, 600, 634, 648, 683, 687, 707, 708, 732, 765, 773, 824, 850, 866, 869, 871, 880, 894, 921, 944, 960, 975, 1000, 1005, 1037, 1059, 1067, 1072, 1098, 1115, 1129, 1140, 1146, 1161, 1169, 1179, 1188, 1199, 1221, 1237, 1248, 1260, 1267, 1280, 1284, 1289, 1295, 1311, 1322, 1328, 1333, 1357, 1366, 1391, 1400, 1409, 1443, 1445, 1453, 1457, 1460, 1466, 1467, 1474, 1477, 1483, 1496, 1498, 1501, 1501, 1509, 1513, 1516, 1517, 1519, 1559, 1680, 2901, 2937, 2943, 2978, 3001, 3029, 3031, 3032, 3039, 3058, 3061, 3086, 3088, 3091, 3100, 3108, 3109, 3113, 3115, 3124, 3126, 3127, 3132, 3138, 3142, 3144, 3205
Zero-point energy: 11.269 eV
Entropy at 298.15 K (vibrations below 60 cm^-1 counted as 60): 707.7 J/(mol K)
Rotational constants (GHz): 0.357, 0.154, 0.150

### CO[C@H]1CC[C@H](N(C)C)[C@@H]1/C=N\c1nncnc1[Si](C)(C)C, C15H27N5OSi

Harmonic vibrations (cm^-1): 22, 27, 34, 46, 60, 74, 92, 98, 120, 135, 138, 147, 154, 160, 177, 186, 192, 197, 204, 211, 233, 241, 264, 282, 285, 296, 338, 346, 370, 383, 401, 436, 470, 486, 499, 545, 558, 562, 621, 634, 651, 686, 688, 707, 710, 714, 767, 775, 830, 844, 859, 870, 872, 882, 892, 906, 939, 956, 972, 988, 1010, 1032, 1047, 1070, 1078, 1097, 1118, 1127, 1140, 1144, 1161, 1169, 1178, 1187, 1198, 1211, 1231, 1244, 1257, 1272, 1282, 1286, 1295, 1302, 1314, 1319, 1324, 1329, 1359, 1372, 1389, 1397, 1426, 1442, 1447, 1452, 1456, 1460, 1465, 1468, 1478, 1480, 1480, 1495, 1500, 1503, 1504, 1510, 1516, 1517, 1522, 1525, 1554, 1704, 2903, 2936, 2943, 2947, 3000, 3030, 3030, 3033, 3033, 3045, 3063, 3086, 3088, 3110, 3110, 3112, 3114, 3116, 3121, 3125, 3125, 3128, 3135, 3135, 3139, 3142, 3204
Zero-point energy: 11.284 eV
Entropy at 298.15 K (vibrations below 60 cm^-1 counted as 60): 700.4 J/(mol K)
Rotational constants (GHz): 0.383, 0.180, 0.155